**Torsional profiles, computed (gas phase, the rest relaxed at each angle, atoms numbered as in the SMILES, hydrogens last, ±0.1 kcal/mol)**

C[Si](C)(C)O/C=C/C#N

C1-Si2-O5-C6 angle (degrees): energy (kcal/mol)
-150: 0.2
-120: 0.3
-90: 0.2
-60: 0.0
-30: 0.2
0: 0.3
30: 0.2
60: 0.0
90: 0.2
120: 0.3
150: 0.2
180: 0.0

CCc1ccc(-c2ccc(C)cc2)o1

C1-C2-C3-C4 angle (degrees): energy (kcal/mol)
-150: 0.9
-120: 0.0
-90: 0.5
-60: 1.3
-30: 0.6
0: 0.0
30: 0.6
60: 1.3
90: 0.5
120: 0.0
150: 0.9
180: 1.9

COc1ccc([C@@H]2CCC(=O)N2)cc1

C5-C6-C7-C8 angle (degrees): energy (kcal/mol)
-150: 1.7
-120: 0.3
-90: 0.2
-60: 1.5
-30: 2.8
0: 2.7
30: 1.8
60: 0.1
90: 0.3
120: 1.8
150: 2.8
180: 2.6

C#CCc1cc(S(C)(=O)=O)n[nH]1

C2-C3-C4-C5 angle (degrees): energy (kcal/mol)
-150: 0.4
-120: 1.3
-90: 2.1
-60: 2.5
-30: 2.1
0: 1.9
30: 2.1
60: 2.5
90: 2.1
120: 1.3
150: 0.4
180: 0.0